Computed heats of reaction (gas phase, 298.15 K, machine-learned potential, ±3 kJ/mol)

reaction: heat of reaction (kJ/mol)
COc1ccc(S(C)(=O)=O)[nH]1 + chlorine (ClCl) ⇌ COc1cc(Cl)c(S(C)(=O)=O)[nH]1 + hydrogen chloride (Cl): -109.0
FC(F)(F)c1cocc1Cc1ccccc1 + methane (C) ⇌ toluene (Cc1ccccc1) + Cc1cocc1C(F)(F)F: 7.7
CSc1cc(C)[nH]n1 + nitric acid (O[N+](=O)[O-]) ⇌ CSc1n[nH]c(C)c1[N+](=O)[O-] + water (O): -125.3
CC(C)(S)CS + methane (C) ⇌ ethane (CC) + CC(S)CS: 23.1
N#Cc1ccc(C=CP)cc1 + methane (C) ⇌ hydrogen cyanide (C#N) + Cc1ccc(C=CP)cc1: 37.5
CC(=O)CCC(C(=O)O)C(C)C + chlorine (ClCl) ⇌ CC(=O)C(Cl)CC(C(=O)O)C(C)C + hydrogen chloride (Cl): -115.5
CC(C)CNC(=O)OCS + methane (C) ⇌ isobutane (CC(C)C) + CNC(=O)OCS: 21.7